# Deprotonation enthalpies of CC(C)(C)C1CC(O)CN1 (calculated, gas phase, 298.15 K, from a machine-learned potential, ±0.02 eV)

| ion formed | atom | deprotonation enthalpy (eV) |
| --- | --- | --- |
| CC(C)(C)C1CC([O-])CN1 | O | 16.070 |
| CC(C)(C)C1CC(O)C[N-]1 | N | 16.427 |